## Geometry (calculated, isolated molecules, Å, at the energy minimum)

50
C16H27BrN3OPS
C 2.3246 2.5067 -0.0736
H 0.2814 -2.0875 -1.9934
H -1.5151 2.6857 -2.8027
H 0.2237 -1.0137 3.0593
N 1.3475 -5.5430 0.1835
P -1.8794 2.7359 -0.3911
H -1.9731 -1.8119 0.9478
H -2.0349 -3.7163 -0.3473
H 0.8027 0.6364 2.8660
H 1.7474 -1.1255 -1.7239
H -2.6296 3.9589 -2.3101
H 1.0035 -1.1649 -3.3232
H -1.4816 1.3387 2.0847
H 0.4228 -7.2204 -0.5757
H -1.0233 4.9409 0.3659
C 0.0656 0.6493 -0.1099
H -1.7672 -6.1112 -0.9415
H -0.4436 0.2745 4.0721
H 2.0675 -3.7509 0.9098
H -2.7901 4.8489 0.3487
H 0.9769 2.8402 -1.6897
H 1.5322 -0.6617 0.4130
C -0.9371 -5.5564 -0.5286
C -1.1832 0.2912 2.0568
N -0.9265 -0.0848 0.6648
H 2.4327 2.7314 0.9850
C -0.1445 2.1748 0.0424
C 0.7989 -1.1678 -2.2548
C -0.0768 0.0327 3.0736
C -1.6869 3.4684 -2.0666
H -0.8859 4.2051 -2.1275
S -0.1902 0.3075 -1.9403
C 2.4963 1.0230 -0.3208
C -1.0877 -4.2111 -0.1972
H -1.8929 4.0703 1.6475
N 1.4016 0.3387 0.3485
Br 3.7747 3.4742 -0.9506
O 0.0415 -2.2428 0.6997
C -1.8785 4.2990 0.5820
C 0.0137 -3.5471 0.3300
C 0.2826 -6.1781 -0.3252
C 0.9871 2.9760 -0.6085
H 2.5192 0.8585 -1.4054
H 0.8578 4.0388 -0.4027
C 1.2058 -4.2629 0.4982
H -0.0787 2.3596 1.1186
H -2.0737 -0.2678 2.3463
C -1.1320 -1.4381 0.3632
H 3.4341 0.6680 0.1029
H -1.3293 -1.5693 -0.7000
SMILES: CCN(COc1cccnc1)[C@]1(SC)NC[C@@H](Br)C[C@H]1P(C)C